**Conformers (computed, isolated molecules, atoms numbered as in the SMILES, hydrogens last, ±0.4 kJ/mol)**

CNCN([C@H](O)[C@@H](S)Oc1nc(F)ns1)[C@@H](N)[Si](C)(C)C:

| conformer | shape | relative energy (kJ/mol) |
| --- | --- | --- |
| 1 | C1-N2-C3-N4 -79°; N2-C3-N4-C5 83°; C3-N4-C5-O6 -109°; N4-C5-O6-H29 -62°; N4-C5-C7-S8 -175°; hydrogen bond O6-H···N17 2.05 Å | 0.0 |
| 2 | C1-N2-C3-N4 75°; N2-C3-N4-C5 60°; C3-N4-C5-O6 34°; N4-C5-O6-H29 -78°; N4-C5-C7-S8 173° | 9.5 |
| 3 | C1-N2-C3-N4 -78°; N2-C3-N4-C5 151°; C3-N4-C5-O6 38°; N4-C5-O6-H29 180°; N4-C5-C7-S8 77° | 12.5 |
| 4 | C1-N2-C3-N4 -166°; N2-C3-N4-C5 57°; C3-N4-C5-O6 -86°; N4-C5-O6-H29 61°; N4-C5-C7-S8 -161°; hydrogen bond O6-H···N2 2.25 Å | 14.1 |
| 5 | C1-N2-C3-N4 -75°; N2-C3-N4-C5 -88°; C3-N4-C5-O6 169°; N4-C5-O6-H29 -69°; N4-C5-C7-S8 76° | 14.6 |

COC(=O)C[C@H](N)CCO:

| conformer | shape | relative energy (kJ/mol) |
| --- | --- | --- |
| 1 | C1-O2-C3-O4 0°; O2-C3-C5-C6 177°; C3-C5-C6-N7 -60°; C5-C6-N7-H17 -56°; C5-C6-C8-C9 -173°; hydrogen bond O10-H···N7 1.98 Å | 0.0 |
| 2 | C1-O2-C3-O4 1°; O2-C3-C5-C6 -167°; C3-C5-C6-N7 -68°; C5-C6-N7-H17 61°; C5-C6-C8-C9 58°; hydrogen bond N7-H···O4 2.23 Å; hydrogen bond O10-H···N7 1.97 Å | 1.1 |
| 3 | C1-O2-C3-O4 1°; O2-C3-C5-C6 -172°; C3-C5-C6-N7 -67°; C5-C6-N7-H17 61°; C5-C6-C8-C9 175°; hydrogen bond N7-H···O4 2.26 Å | 12.4 |
| 4 | C1-O2-C3-O4 1°; O2-C3-C5-C6 -179°; C3-C5-C6-N7 -63°; C5-C6-N7-H17 -174°; C5-C6-C8-C9 -59°; hydrogen bond N7-H···O4 2.26 Å | 14.6 |
| 5 | C1-O2-C3-O4 0°; O2-C3-C5-C6 175°; C3-C5-C6-N7 -61°; C5-C6-N7-H17 60°; C5-C6-C8-C9 -171° | 17.0 |